Computed proton affinity by substituent (isolated molecules, 298.15 K, machine-learned potential, ±0.6 kcal/mol)

{"substituent": "nitro", "molecule": "NC(=O)CNC[N+](=O)[O-]", "product": "NC(=O)C[NH2+]C[N+](=O)[O-]", "proton_affinity_kcal_per_mol": 208.0}
{"substituent": "cyano", "molecule": "N#CCNCC(N)=O", "product": "N#CC[NH2+]CC(N)=O", "proton_affinity_kcal_per_mol": 211.7}
{"substituent": "fluoro", "molecule": "NC(=O)CNCF", "product": "NC(=O)C[NH2+]CF", "proton_affinity_kcal_per_mol": 213.1}
{"substituent": "bromo", "molecule": "NC(=O)CNCBr", "product": "NC(=O)C[NH2+]CBr", "proton_affinity_kcal_per_mol": 213.6}
{"substituent": "chloro", "molecule": "NC(=O)CNCCl", "product": "NC(=O)C[NH2+]CCl", "proton_affinity_kcal_per_mol": 214.0}
{"substituent": "trifluoromethyl", "molecule": "NC(=O)CNCC(F)(F)F", "product": "NC(=O)C[NH2+]CC(F)(F)F", "proton_affinity_kcal_per_mol": 214.5}
{"substituent": "methylsulfonyl", "molecule": "CS(=O)(=O)CNCC(N)=O", "product": "CS(=O)(=O)C[NH2+]CC(N)=O", "proton_affinity_kcal_per_mol": 216.6}
{"substituent": "hydroxy", "molecule": "NC(=O)CNCO", "product": "NC(=O)C[NH2+]CO", "proton_affinity_kcal_per_mol": 220.8}
{"substituent": "mercapto", "molecule": "NC(=O)CNCS", "product": "NC(=O)C[NH2+]CS", "proton_affinity_kcal_per_mol": 221.0}
{"substituent": "acetoxy", "molecule": "CC(=O)OCNCC(N)=O", "product": "CC(=O)OC[NH2+]CC(N)=O", "proton_affinity_kcal_per_mol": 221.9}
{"substituent": "formyl", "molecule": "NC(=O)CNCC=O", "product": "NC(=O)C[NH2+]CC=O", "proton_affinity_kcal_per_mol": 222.2}
{"substituent": "carboxy", "molecule": "NC(=O)CNCC(=O)O", "product": "NC(=O)C[NH2+]CC(=O)O", "proton_affinity_kcal_per_mol": 222.4}
{"substituent": "ethynyl", "molecule": "C#CCNCC(N)=O", "product": "C#CC[NH2+]CC(N)=O", "proton_affinity_kcal_per_mol": 222.8}
{"substituent": "methoxy", "molecule": "COCNCC(N)=O", "product": "COC[NH2+]CC(N)=O", "proton_affinity_kcal_per_mol": 223.6}
{"substituent": "H", "molecule": "CNCC(N)=O", "product": "C[NH2+]CC(N)=O", "proton_affinity_kcal_per_mol": 224.5}
{"substituent": "methylthio", "molecule": "CSCNCC(N)=O", "product": "CSC[NH2+]CC(N)=O", "proton_affinity_kcal_per_mol": 224.9}
{"substituent": "methoxycarbonyl", "molecule": "COC(=O)CNCC(N)=O", "product": "COC(=O)C[NH2+]CC(N)=O", "proton_affinity_kcal_per_mol": 225.2}
{"substituent": "acetyl", "molecule": "CC(=O)CNCC(N)=O", "product": "CC(=O)C[NH2+]CC(N)=O", "proton_affinity_kcal_per_mol": 225.8}
{"substituent": "vinyl", "molecule": "C=CCNCC(N)=O", "product": "C=CC[NH2+]CC(N)=O", "proton_affinity_kcal_per_mol": 226.6}
{"substituent": "methyl", "molecule": "CCNCC(N)=O", "product": "CC[NH2+]CC(N)=O", "proton_affinity_kcal_per_mol": 227.1}
{"substituent": "ethyl", "molecule": "CCCNCC(N)=O", "product": "CCC[NH2+]CC(N)=O", "proton_affinity_kcal_per_mol": 228.1}
{"substituent": "carbamoyl", "molecule": "NC(=O)CNCC(N)=O", "product": "NC(=O)C[NH2+]CC(N)=O", "proton_affinity_kcal_per_mol": 228.7}
{"substituent": "amino", "molecule": "NCNCC(N)=O", "product": "NC[NH2+]CC(N)=O", "proton_affinity_kcal_per_mol": 228.7}
{"substituent": "isopropyl", "molecule": "CC(C)CNCC(N)=O", "product": "CC(C)C[NH2+]CC(N)=O", "proton_affinity_kcal_per_mol": 229.0}
{"substituent": "dimethylamino", "molecule": "CN(C)CNCC(N)=O", "product": "CN(C)C[NH2+]CC(N)=O", "proton_affinity_kcal_per_mol": 229.0}
{"substituent": "cyclopropyl", "molecule": "NC(=O)CNCC1CC1", "product": "NC(=O)C[NH2+]CC1CC1", "proton_affinity_kcal_per_mol": 229.1}
{"substituent": "phenyl", "molecule": "NC(=O)CNCc1ccccc1", "product": "NC(=O)C[NH2+]Cc1ccccc1", "proton_affinity_kcal_per_mol": 229.3}
{"substituent": "hydroxymethyl", "molecule": "NC(=O)CNCCO", "product": "NC(=O)C[NH2+]CCO", "proton_affinity_kcal_per_mol": 229.4}
{"substituent": "acetamido", "molecule": "CC(=O)NCNCC(N)=O", "product": "CC(=O)NC[NH2+]CC(N)=O", "proton_affinity_kcal_per_mol": 229.5}
{"substituent": "tert-butyl", "molecule": "CC(C)(C)CNCC(N)=O", "product": "CC(C)(C)C[NH2+]CC(N)=O", "proton_affinity_kcal_per_mol": 229.6}
{"substituent": "benzyl", "molecule": "NC(=O)CNCCc1ccccc1", "product": "NC(=O)C[NH2+]CCc1ccccc1", "proton_affinity_kcal_per_mol": 230.7}
{"substituent": "aminomethyl", "molecule": "NCCNCC(N)=O", "product": "NCC[NH2+]CC(N)=O", "proton_affinity_kcal_per_mol": 233.8}

{"substituent": "nitro", "molecule": "CC(=O)OC(NC(=O)c1ccccc1)[N+](=O)[O-]", "product": "CC(=O)OC(NC(=[OH+])c1ccccc1)[N+](=O)[O-]", "proton_affinity_kcal_per_mol": 210.9}
{"substituent": "trifluoromethyl", "molecule": "CC(=O)OC(NC(=O)c1ccccc1)C(F)(F)F", "product": "CC(=O)OC(NC(=[OH+])c1ccccc1)C(F)(F)F", "proton_affinity_kcal_per_mol": 211.1}
{"substituent": "chloro", "molecule": "CC(=O)OC(Cl)NC(=O)c1ccccc1", "product": "CC(=O)OC(Cl)NC(=[OH+])c1ccccc1", "proton_affinity_kcal_per_mol": 211.2}
{"substituent": "cyano", "molecule": "CC(=O)OC(C#N)NC(=O)c1ccccc1", "product": "CC(=O)OC(C#N)NC(=[OH+])c1ccccc1", "proton_affinity_kcal_per_mol": 211.5}
{"substituent": "fluoro", "molecule": "CC(=O)OC(F)NC(=O)c1ccccc1", "product": "CC(=O)OC(F)NC(=[OH+])c1ccccc1", "proton_affinity_kcal_per_mol": 215.2}
{"substituent": "acetyl", "molecule": "CC(=O)OC(NC(=O)c1ccccc1)C(C)=O", "product": "CC(=O)OC(NC(=[OH+])c1ccccc1)C(C)=O", "proton_affinity_kcal_per_mol": 215.4}
{"substituent": "bromo", "molecule": "CC(=O)OC(Br)NC(=O)c1ccccc1", "product": "CC(=O)OC(Br)NC(=[OH+])c1ccccc1", "proton_affinity_kcal_per_mol": 216.0}
{"substituent": "methylthio", "molecule": "CSC(NC(=O)c1ccccc1)OC(C)=O", "product": "CSC(NC(=[OH+])c1ccccc1)OC(C)=O", "proton_affinity_kcal_per_mol": 216.6}
{"substituent": "amino", "molecule": "CC(=O)OC(N)NC(=O)c1ccccc1", "product": "CC(=O)OC(N)NC(=[OH+])c1ccccc1", "proton_affinity_kcal_per_mol": 217.1}
{"substituent": "methylsulfonyl", "molecule": "CC(=O)OC(NC(=O)c1ccccc1)S(C)(=O)=O", "product": "CC(=O)OC(NC(=[OH+])c1ccccc1)S(C)(=O)=O", "proton_affinity_kcal_per_mol": 218.5}
{"substituent": "mercapto", "molecule": "CC(=O)OC(S)NC(=O)c1ccccc1", "product": "CC(=O)OC(S)NC(=[OH+])c1ccccc1", "proton_affinity_kcal_per_mol": 218.7}
{"substituent": "hydroxy", "molecule": "CC(=O)OC(O)NC(=O)c1ccccc1", "product": "CC(=O)OC(O)NC(=[OH+])c1ccccc1", "proton_affinity_kcal_per_mol": 218.8}
{"substituent": "carboxy", "molecule": "CC(=O)OC(NC(=O)c1ccccc1)C(=O)O", "product": "CC(=O)OC(NC(=[OH+])c1ccccc1)C(=O)O", "proton_affinity_kcal_per_mol": 219.9}
{"substituent": "formyl", "molecule": "CC(=O)OC(C=O)NC(=O)c1ccccc1", "product": "CC(=O)OC(C=O)NC(=[OH+])c1ccccc1", "proton_affinity_kcal_per_mol": 220.2}
{"substituent": "H", "molecule": "CC(=O)OCNC(=O)c1ccccc1", "product": "CC(=O)OCNC(=[OH+])c1ccccc1", "proton_affinity_kcal_per_mol": 220.7}
{"substituent": "carbamoyl", "molecule": "CC(=O)OC(NC(=O)c1ccccc1)C(N)=O", "product": "CC(=O)OC(NC(=[OH+])c1ccccc1)C(N)=O", "proton_affinity_kcal_per_mol": 221.1}
{"substituent": "ethynyl", "molecule": "C#CC(NC(=O)c1ccccc1)OC(C)=O", "product": "C#CC(NC(=[OH+])c1ccccc1)OC(C)=O", "proton_affinity_kcal_per_mol": 221.3}
{"substituent": "acetoxy", "molecule": "CC(=O)OC(NC(=O)c1ccccc1)OC(C)=O", "product": "CC(=O)OC(NC(=[OH+])c1ccccc1)OC(C)=O", "proton_affinity_kcal_per_mol": 221.9}
{"substituent": "methoxy", "molecule": "COC(NC(=O)c1ccccc1)OC(C)=O", "product": "COC(NC(=[OH+])c1ccccc1)OC(C)=O", "proton_affinity_kcal_per_mol": 223.9}
{"substituent": "methoxycarbonyl", "molecule": "COC(=O)C(NC(=O)c1ccccc1)OC(C)=O", "product": "COC(=O)C(NC(=[OH+])c1ccccc1)OC(C)=O", "proton_affinity_kcal_per_mol": 223.9}
{"substituent": "acetamido", "molecule": "CC(=O)NC(NC(=O)c1ccccc1)OC(C)=O", "product": "CC(=O)NC(NC(=[OH+])c1ccccc1)OC(C)=O", "proton_affinity_kcal_per_mol": 224.3}
{"substituent": "vinyl", "molecule": "C=CC(NC(=O)c1ccccc1)OC(C)=O", "product": "C=CC(NC(=[OH+])c1ccccc1)OC(C)=O", "proton_affinity_kcal_per_mol": 224.4}
{"substituent": "hydroxymethyl", "molecule": "CC(=O)OC(CO)NC(=O)c1ccccc1", "product": "CC(=O)OC(CO)NC(=[OH+])c1ccccc1", "proton_affinity_kcal_per_mol": 224.5}
{"substituent": "methyl", "molecule": "CC(=O)OC(C)NC(=O)c1ccccc1", "product": "CC(=O)OC(C)NC(=[OH+])c1ccccc1", "proton_affinity_kcal_per_mol": 224.8}
{"substituent": "ethyl", "molecule": "CCC(NC(=O)c1ccccc1)OC(C)=O", "product": "CCC(NC(=[OH+])c1ccccc1)OC(C)=O", "proton_affinity_kcal_per_mol": 225.8}
{"substituent": "cyclopropyl", "molecule": "CC(=O)OC(NC(=O)c1ccccc1)C1CC1", "product": "CC(=O)OC(NC(=[OH+])c1ccccc1)C1CC1", "proton_affinity_kcal_per_mol": 226.0}
{"substituent": "isopropyl", "molecule": "CC(=O)OC(NC(=O)c1ccccc1)C(C)C", "product": "CC(=O)OC(NC(=[OH+])c1ccccc1)C(C)C", "proton_affinity_kcal_per_mol": 226.5}
{"substituent": "tert-butyl", "molecule": "CC(=O)OC(NC(=O)c1ccccc1)C(C)(C)C", "product": "CC(=O)OC(NC(=[OH+])c1ccccc1)C(C)(C)C", "proton_affinity_kcal_per_mol": 228.1}
{"substituent": "dimethylamino", "molecule": "CC(=O)OC(NC(=O)c1ccccc1)N(C)C", "product": "CC(=O)OC(NC(=[OH+])c1ccccc1)N(C)C", "proton_affinity_kcal_per_mol": 228.9}
{"substituent": "aminomethyl", "molecule": "CC(=O)OC(CN)NC(=O)c1ccccc1", "product": "CC(=O)OC(CN)NC(=[OH+])c1ccccc1", "proton_affinity_kcal_per_mol": 229.5}

{"substituent": "nitro", "molecule": "CCc1nc2ccc([N+](=O)[O-])cc2[nH]1", "product": "CCc1[nH]c2cc([N+](=O)[O-])ccc2[nH+]1", "proton_affinity_kcal_per_mol": 223.2}
{"substituent": "cyano", "molecule": "CCc1nc2ccc(C#N)cc2[nH]1", "product": "CCc1[nH]c2cc(C#N)ccc2[nH+]1", "proton_affinity_kcal_per_mol": 223.3}
{"substituent": "methylsulfonyl", "molecule": "CCc1nc2ccc(S(C)(=O)=O)cc2[nH]1", "product": "CCc1[nH]c2cc(S(C)(=O)=O)ccc2[nH+]1", "proton_affinity_kcal_per_mol": 225.8}
{"substituent": "trifluoromethyl", "molecule": "CCc1nc2ccc(C(F)(F)F)cc2[nH]1", "product": "CCc1[nH]c2cc(C(F)(F)F)ccc2[nH+]1", "proton_affinity_kcal_per_mol": 226.6}
{"substituent": "formyl", "molecule": "CCc1nc2ccc(C=O)cc2[nH]1", "product": "CCc1[nH]c2cc(C=O)ccc2[nH+]1", "proton_affinity_kcal_per_mol": 227.4}
{"substituent": "carboxy", "molecule": "CCc1nc2ccc(C(=O)O)cc2[nH]1", "product": "CCc1[nH]c2cc(C(=O)O)ccc2[nH+]1", "proton_affinity_kcal_per_mol": 229.2}
{"substituent": "chloro", "molecule": "CCc1nc2ccc(Cl)cc2[nH]1", "product": "CCc1[nH]c2cc(Cl)ccc2[nH+]1", "proton_affinity_kcal_per_mol": 229.4}
{"substituent": "bromo", "molecule": "CCc1nc2ccc(Br)cc2[nH]1", "product": "CCc1[nH]c2cc(Br)ccc2[nH+]1", "proton_affinity_kcal_per_mol": 229.4}
{"substituent": "fluoro", "molecule": "CCc1nc2ccc(F)cc2[nH]1", "product": "CCc1[nH]c2cc(F)ccc2[nH+]1", "proton_affinity_kcal_per_mol": 229.7}
{"substituent": "acetyl", "molecule": "CCc1nc2ccc(C(C)=O)cc2[nH]1", "product": "CCc1[nH]c2cc(C(C)=O)ccc2[nH+]1", "proton_affinity_kcal_per_mol": 230.0}
{"substituent": "carbamoyl", "molecule": "CCc1nc2ccc(C(N)=O)cc2[nH]1", "product": "CCc1[nH]c2cc(C(N)=O)ccc2[nH+]1", "proton_affinity_kcal_per_mol": 230.1}
{"substituent": "methoxycarbonyl", "molecule": "CCc1nc2ccc(C(=O)OC)cc2[nH]1", "product": "CCc1[nH]c2cc(C(=O)OC)ccc2[nH+]1", "proton_affinity_kcal_per_mol": 230.9}
{"substituent": "ethynyl", "molecule": "C#Cc1ccc2nc(CC)[nH]c2c1", "product": "C#Cc1ccc2[nH+]c(CC)[nH]c2c1", "proton_affinity_kcal_per_mol": 231.1}
{"substituent": "mercapto", "molecule": "CCc1nc2ccc(S)cc2[nH]1", "product": "CCc1[nH]c2cc(S)ccc2[nH+]1", "proton_affinity_kcal_per_mol": 232.5}
{"substituent": "acetoxy", "molecule": "CCc1nc2ccc(OC(C)=O)cc2[nH]1", "product": "CCc1[nH]c2cc(OC(C)=O)ccc2[nH+]1", "proton_affinity_kcal_per_mol": 233.6}
{"substituent": "H", "molecule": "CCc1nc2ccccc2[nH]1", "product": "CCc1[nH]c2ccccc2[nH+]1", "proton_affinity_kcal_per_mol": 233.7}
{"substituent": "vinyl", "molecule": "C=Cc1ccc2nc(CC)[nH]c2c1", "product": "C=Cc1ccc2[nH+]c(CC)[nH]c2c1", "proton_affinity_kcal_per_mol": 233.8}
{"substituent": "methylthio", "molecule": "CCc1nc2ccc(SC)cc2[nH]1", "product": "CCc1[nH]c2cc(SC)ccc2[nH+]1", "proton_affinity_kcal_per_mol": 233.8}
{"substituent": "hydroxy", "molecule": "CCc1nc2ccc(O)cc2[nH]1", "product": "CCc1[nH]c2cc(O)ccc2[nH+]1", "proton_affinity_kcal_per_mol": 234.0}
{"substituent": "phenyl", "molecule": "CCc1nc2ccc(-c3ccccc3)cc2[nH]1", "product": "CCc1[nH]c2cc(-c3ccccc3)ccc2[nH+]1", "proton_affinity_kcal_per_mol": 235.0}
{"substituent": "ethyl", "molecule": "CCc1ccc2nc(CC)[nH]c2c1", "product": "CCc1ccc2[nH+]c(CC)[nH]c2c1", "proton_affinity_kcal_per_mol": 235.6}
{"substituent": "hydroxymethyl", "molecule": "CCc1nc2ccc(CO)cc2[nH]1", "product": "CCc1[nH]c2cc(CO)ccc2[nH+]1", "proton_affinity_kcal_per_mol": 235.7}
{"substituent": "methyl", "molecule": "CCc1nc2ccc(C)cc2[nH]1", "product": "CCc1[nH]c2cc(C)ccc2[nH+]1", "proton_affinity_kcal_per_mol": 235.7}
{"substituent": "isopropyl", "molecule": "CCc1nc2ccc(C(C)C)cc2[nH]1", "product": "CCc1[nH]c2cc(C(C)C)ccc2[nH+]1", "proton_affinity_kcal_per_mol": 235.9}
{"substituent": "acetamido", "molecule": "CCc1nc2ccc(NC(C)=O)cc2[nH]1", "product": "CCc1[nH]c2cc(NC(C)=O)ccc2[nH+]1", "proton_affinity_kcal_per_mol": 236.0}
{"substituent": "methoxy", "molecule": "CCc1nc2ccc(OC)cc2[nH]1", "product": "CCc1[nH]c2cc(OC)ccc2[nH+]1", "proton_affinity_kcal_per_mol": 236.0}
{"substituent": "benzyl", "molecule": "CCc1nc2ccc(Cc3ccccc3)cc2[nH]1", "product": "CCc1[nH]c2cc(Cc3ccccc3)ccc2[nH+]1", "proton_affinity_kcal_per_mol": 236.1}
{"substituent": "cyclopropyl", "molecule": "CCc1nc2ccc(C3CC3)cc2[nH]1", "product": "CCc1[nH]c2cc(C3CC3)ccc2[nH+]1", "proton_affinity_kcal_per_mol": 236.3}
{"substituent": "tert-butyl", "molecule": "CCc1nc2ccc(C(C)(C)C)cc2[nH]1", "product": "CCc1[nH]c2cc(C(C)(C)C)ccc2[nH+]1", "proton_affinity_kcal_per_mol": 236.3}
{"substituent": "aminomethyl", "molecule": "CCc1nc2ccc(CN)cc2[nH]1", "product": "CCc1[nH]c2cc(CN)ccc2[nH+]1", "proton_affinity_kcal_per_mol": 236.7}
{"substituent": "amino", "molecule": "CCc1nc2ccc(N)cc2[nH]1", "product": "CCc1[nH]c2cc(N)ccc2[nH+]1", "proton_affinity_kcal_per_mol": 238.1}
{"substituent": "dimethylamino", "molecule": "CCc1nc2ccc(N(C)C)cc2[nH]1", "product": "CCc1[nH]c2cc(N(C)C)ccc2[nH+]1", "proton_affinity_kcal_per_mol": 240.3}